Conformers of NCCCC1CC1, calculated (gas phase, atoms numbered as in the SMILES, hydrogens last, machine-learned potential, ±0.004 eV):

conformer: shape | ΔE (eV)
1: H8-N1-C2-C3 59°; N1-C2-C3-C4 180°; C2-C3-C4-C5 -180°; C3-C4-C5-C6 -154° | 0.000
2: H8-N1-C2-C3 -68°; N1-C2-C3-C4 -63°; C2-C3-C4-C5 180°; C3-C4-C5-C6 -153° | 0.002
3: H8-N1-C2-C3 180°; N1-C2-C3-C4 178°; C2-C3-C4-C5 180°; C3-C4-C5-C6 -155° | 0.003
4: H8-N1-C2-C3 -173°; N1-C2-C3-C4 -64°; C2-C3-C4-C5 -176°; C3-C4-C5-C6 83° | 0.008
5: H8-N1-C2-C3 57°; N1-C2-C3-C4 64°; C2-C3-C4-C5 178°; C3-C4-C5-C6 84° | 0.009